# Reaction thermochemistry (calculated, isolated molecules, 298.15 K, from a machine-learned potential, ±0.03 eV)

reaction	ΔH (eV)	ΔG (eV)	log10 K
CS(=O)(=O)CC(=S)Br + chlorine (ClCl) -> O=S(=O)(CCl)CC(=S)Br + hydrogen chloride (Cl)	-0.985	-0.946	16.0
CS(=O)(=O)CC(=S)Br + methane (C) -> CCS(C)(=O)=O + S=CBr	0.138	0.031	-0.5
CS(=O)(=O)CC(=S)Br + methane (C) -> CC(=S)Br + dimethyl sulfone (CS(C)(=O)=O)	-0.094	-0.187	3.2
CS(=O)(=O)CC(=S)Br + hydrogen chloride (Cl) -> CS(=O)(=O)CC(=S)Cl + hydrogen bromide (Br)	0.048	0.046	-0.8
CS(=O)(=O)CC(=S)Br + chlorine (ClCl) -> CS(=O)(=O)C(Cl)C(=S)Br + hydrogen chloride (Cl)	-0.960	-0.930	15.7
C#CC1CCNCS1 + hydrogen ([H][H]) -> C=CC1CCNCS1	-1.758	-1.354	22.9
C#CC1CCNCS1 + chlorine (ClCl) -> C#CC1(Cl)CCNCS1 + hydrogen chloride (Cl)	-1.198	-1.160	19.6
C#CC1CCNCS1 + hydrogen peroxide (OO) -> C#CC1CCNCS1=O + water (O)	-2.355	-2.286	38.6
C#CC1CCNCS1 + chlorine (ClCl) -> C#CC1CCNC(Cl)S1 + hydrogen chloride (Cl)	-1.333	-1.310	22.1
C#CC1CCNCS1 + methane (C) -> acetylene (C#C) + CC1CCNCS1	0.180	0.186	-3.1
NCc1nccc(F)n1 + nitric acid (O[N+](=O)[O-]) -> NCc1ncc([N+](=O)[O-])c(F)n1 + water (O)	-0.873	-0.818	13.8
NCc1nccc(F)n1 + nitric acid (O[N+](=O)[O-]) -> NCc1nc(F)cc([N+](=O)[O-])n1 + water (O)	-1.114	-1.061	17.9
NCc1nccc(F)n1 + chlorine (ClCl) -> NCc1nc(F)cc(Cl)n1 + hydrogen chloride (Cl)	-1.307	-1.289	21.8
NCc1nccc(F)n1 + chlorine (ClCl) -> NC(Cl)c1nccc(F)n1 + hydrogen chloride (Cl)	-1.450	-1.408	23.8
NCc1nccc(F)n1 + methane (C) -> methylamine (CN) + Cc1nccc(F)n1	0.175	0.075	-1.3
NCc1nccc(F)n1 + chlorine (ClCl) -> NCc1ncc(Cl)c(F)n1 + hydrogen chloride (Cl)	-1.083	-1.061	17.9
CC(CO)CCC1CC1 + chlorine (ClCl) -> CC(CCC1CC1)C(O)Cl + hydrogen chloride (Cl)	-1.525	-1.479	25.0
CC(CO)CCC1CC1 + methane (C) -> methylcyclopropane (CC1CC1) + CCC(C)CO	0.127	0.033	-0.6
CC(CO)CCC1CC1 + methane (C) -> CC(C)CCC1CC1 + methanol (CO)	0.232	0.144	-2.4
CC(CO)CCC1CC1 + hydrogen ([H][H]) -> CC(C)CCC(C)CO	-1.619	-1.256	21.2
CC(CO)CCC1CC1 -> C=C(C)CCC1CC1 + water (O)	0.251	-0.231	3.9
CC(CO)CCC1CC1 -> CC(C=O)CCC1CC1 + hydrogen ([H][H])	0.707	0.326	-5.5
CC(CO)CCC1CC1 + chlorine (ClCl) -> CC(CO)CCC1CC1Cl + hydrogen chloride (Cl)	-1.245	-1.215	20.5
CC(CO)CCC1CC1 + hydrogen ([H][H]) -> CCCCCC(C)CO	-1.538	-1.214	20.5
COCC(N)CCl + methane (C) -> chloroethane (CCCl) + COCCN	0.254	0.155	-2.6
COCC(N)CCl -> C=C(N)COC + hydrogen chloride (Cl)	0.397	-0.054	0.9
COCC(N)CCl + methane (C) -> chloromethane (CCl) + COCC(C)N	0.192	0.133	-2.3
COCC(N)CCl + chlorine (ClCl) -> NC(CCl)COCCl + hydrogen chloride (Cl)	-1.386	-1.358	23.0
COCC(N)CCl + water (O) -> COCC(N)CO + hydrogen chloride (Cl)	0.195	0.229	-3.9
COCC(N)CCl + chlorine (ClCl) -> COC(Cl)C(N)CCl + hydrogen chloride (Cl)	-1.509	-1.472	24.9
NCc1conc1Br + hydrogen chloride (Cl) -> NCc1conc1Cl + hydrogen bromide (Br)	0.053	0.051	-0.9
NCc1conc1Br + chlorine (ClCl) -> NC(Cl)c1conc1Br + hydrogen chloride (Cl)	-1.392	-1.354	22.9
NCc1conc1Br + nitric acid (O[N+](=O)[O-]) -> NCc1c(Br)noc1[N+](=O)[O-] + water (O)	-0.906	-0.844	14.3
NCc1conc1Br + methane (C) -> methylamine (CN) + Cc1conc1Br	0.162	0.068	-1.1
NCc1conc1Br + chlorine (ClCl) -> NCc1c(Br)noc1Cl + hydrogen chloride (Cl)	-1.154	-1.140	19.3